Geometry, calculated (isolated molecules, Å, at the energy minimum)

30
C11H13N5O
O 1.3355 0.8152 0.7064
C -4.5288 -0.9948 -0.1968
N 1.7405 2.9523 1.2137
H -3.2717 0.7468 -0.1377
H 2.7692 -1.3662 1.2739
H 0.3201 -2.0800 -0.5183
C 2.4039 4.0548 0.9037
H 4.0957 3.1719 -1.6820
N 2.8196 1.9397 -0.6435
C 2.7844 -1.0759 0.2243
H 3.6478 -0.4429 0.0391
C 1.9948 1.9219 0.4011
H -5.4534 -0.4350 -0.1897
H 0.2927 -1.5556 1.1595
C 3.4175 3.1138 -0.8408
N 3.2627 4.2103 -0.1095
H 1.5207 -0.0198 -1.1720
H -0.9287 0.4689 0.2228
C 0.2833 -1.2022 0.1223
C -3.3245 -3.0441 -0.2521
C 1.5063 -0.3545 -0.1363
C -3.3221 -0.3329 -0.1639
H -5.4652 -2.9479 -0.2745
H -3.2817 -4.1252 -0.2862
N -0.9153 -0.4523 -0.1842
C -4.5413 -2.3911 -0.2444
N -2.1358 -2.4239 -0.2114
C -2.1374 -1.0933 -0.1744
H 2.8794 -1.9747 -0.3839
H 2.2318 4.9167 1.5347
SMILES: C[C@@H](CNc1ccccn1)Oc1ncncn1